Reaction enthalpies from bond strengths, computed (isolated molecules, 298.15 K, bond dissociation enthalpies in kJ/mol, ±2 kJ/mol)

CC(=O)C=NCN(C)C + chloromethane (CCl) -> CN=CC(C)=O + CN(C)CCl
Broken: N-C in CC(=O)C=NCN(C)C 291, C-Cl in chloromethane (CCl) 350
Formed: N-C in CN=CC(C)=O 315, C-Cl in CN(C)CCl 343
ΔH = 641 - 658 = -17 kJ/mol